Calculated proton affinities (isolated molecules, 298.15 K, ±0.02 eV)

CC(=O)c1cccc([N+](=O)[O-])c1:

| ion formed | atom | proton affinity (eV) |
| --- | --- | --- |
| CC(=[OH+])c1cccc([N+](=O)[O-])c1 | O | 8.470 |

Cc1ccc(C(O)c2cc3c(nn2)CCCC3)cn1:

| ion formed | atom | proton affinity (eV) |
| --- | --- | --- |
| Cc1ccc(C(O)c2cc3c(n[nH+]2)CCCC3)cn1 | N | 10.144 |
| Cc1ccc(C(O)c2cc3c(nn2)CCCC3)c[nH+]1 | N | 10.085 |
| Cc1ccc(C(O)c2cc3c([nH+]n2)CCCC3)cn1 | N | 9.973 |

CC(C)c1cn[nH]c1S:

| ion formed | atom | proton affinity (eV) |
| --- | --- | --- |
| CC(C)c1c[nH+][nH]c1S | N | 9.436 |
| CC(C)c1cn[nH]c1[SH2+] | S | 7.797 |

Nc1ccc([SiH2]OCC2CO2)cc1:

| ion formed | atom | proton affinity (eV) |
| --- | --- | --- |
| [NH3+]c1ccc([SiH2]OCC2CO2)cc1 | N | 9.174 |
| Nc1ccc([SiH2][OH+]CC2CO2)cc1 | O | 8.981 |
| Nc1ccc([SiH2]OCC2C[OH+]2)cc1 | O | 8.938 |

NCNC1CCCSC1:

| ion formed | atom | proton affinity (eV) |
| --- | --- | --- |
| NC[NH2+]C1CCCSC1 | N | 10.117 |
| [NH3+]CNC1CCCSC1 | N | 9.949 |
| NCNC1CCC[SH+]C1 | S | 8.983 |

C=CS(=O)(=O)CCC(F)F:

| ion formed | atom | proton affinity (eV) |
| --- | --- | --- |
| C=CS(=O)(=[OH+])CCC(F)F | O | 8.474 |

COC(=O)CC(C)C(N)=O:

| ion formed | atom | proton affinity (eV) |
| --- | --- | --- |
| COC(=O)CC(C)C(N)=[OH+] | O | 9.657 |

C#CCC(=O)OC=C:

| ion formed | atom | proton affinity (eV) |
| --- | --- | --- |
| C#CCC(=[OH+])OC=C | O | 8.534 |
| C#CCC(=O)[OH+]C=C | O | 7.605 |

COCC(=O)N(C)CF:

| ion formed | atom | proton affinity (eV) |
| --- | --- | --- |
| COCC(=[OH+])N(C)CF | O | 9.304 |

C=C(C)C=C(O)CC1CO1:

| ion formed | atom | proton affinity (eV) |
| --- | --- | --- |
| C=C(C)C=C(O)CC1C[OH+]1 | O | 8.893 |

CC(C)(C)CC(=O)Nc1cccc(C(F)(F)F)c1:

| ion formed | atom | proton affinity (eV) |
| --- | --- | --- |
| CC(C)(C)CC(=[OH+])Nc1cccc(C(F)(F)F)c1 | O | 9.166 |

NC=CCC=O:

| ion formed | atom | proton affinity (eV) |
| --- | --- | --- |
| [NH3+]C=CCC=O | N | 9.340 |